Conformers of c1n[nH]cc1O[C@H]1CC[C@H]2CCCC[C@H]2C1, calculated (gas phase, atoms numbered as in the SMILES, hydrogens last, machine-learned potential, ±0.004 eV)

conformer	shape	ΔE (eV)
1	C4-C5-O6-C7 -4°; C5-O6-C7-C8 163°	0.000
2	C4-C5-O6-C7 6°; C5-O6-C7-C8 76°	0.000
3	C4-C5-O6-C7 -174°; C5-O6-C7-C8 74°	0.004
4	C4-C5-O6-C7 175°; C5-O6-C7-C8 165°	0.004
5	C4-C5-O6-C7 -174°; C5-O6-C7-C8 74°	0.021